**Isomers, calculated (isolated molecules, 298.15 K)**

C9H8N2O3S (±0.03 eV):

isomer	enthalpy above the lowest of these (eV)
CS(=O)(=O)c1ccc2nc(C=O)[nH]c2c1	0.000
CS(=O)(=O)c1nccc(-c2ccco2)n1	1.116

C16H26N4O2S (±0.014 eV):

isomer	enthalpy above the lowest of these (eV)
CNc1ccc([N+](=O)[O-])cc1CS[C@@H]1CC[C@H](NC)C[C@H]1NC	0.000
CNc1ccc([N+](=O)[O-])cc1CS[C@@H]1CC[C@@H](NC)C[C@H]1NC	0.024
CNc1ccc([N+](=O)[O-])cc1CS[C@@H]1CC[C@@H](NC)C[C@@H]1NC	0.071
CNc1ccc([N+](=O)[O-])cc1CS[C@@H]1CC[C@H](NC)C[C@@H]1NC	0.073

C13H10F4O (±0.03 eV):

isomer	enthalpy above the lowest of these (eV)
CCc1cc(F)c(OC(F)(F)F)c2ccccc12	0.000
F[C@@H](Cc1ccc(C(F)(F)F)cc1)c1ccco1	0.655
Fc1ccc([C@H]2C=C[C@@H](OC(F)(F)F)C=C2)cc1	1.019
C=C/C=C(\CF)C(=O)c1ccc(C(F)(F)F)cc1	1.263
Fc1ccc(/C=C/C=C/C=C\OC(F)(F)F)cc1	1.460

C14H16FN5O2 (±0.014 eV):

isomer	enthalpy above the lowest of these (eV)
CC(C)c1cnc(CN/C=C(/C=N/O)c2cocn2)c(F)n1	0.000
CC(C)c1cnc(CN/C=C(\C=N\O)c2cocn2)c(F)n1	0.097
CC(C)c1cnc(CN/C=C(/C=N\O)c2cocn2)c(F)n1	0.196
CC(C)c1cnc(CN/C=C(\C=N/O)c2cocn2)c(F)n1	0.287